Computed electron affinities of radicals (gas phase, 298.15 K, from a machine-learned potential, ±0.4 kcal/mol)

radical       anion          electron affinity (kcal/mol)
[O]B(O)CCN=O  O=NCCB([O-])O  74.5